Computed conformers (gas phase, atoms numbered as in the SMILES, hydrogens last, machine-learned potential, ±0.004 eV):

C=CCNC(=O)Cc1ccc(N)cc1

| conformer | shape | ΔE (eV) |
| --- | --- | --- |
| 1 | C1-C2-C3-N4 121°; C2-C3-N4-C5 91°; C3-N4-C5-O6 4°; N4-C5-C7-C8 0°; C5-C7-C8-C9 87° | 0.000 |
| 2 | C1-C2-C3-N4 120°; C2-C3-N4-C5 121°; C3-N4-C5-O6 2°; N4-C5-C7-C8 4°; C5-C7-C8-C9 85° | 0.001 |
| 3 | C1-C2-C3-N4 119°; C2-C3-N4-C5 135°; C3-N4-C5-O6 0°; N4-C5-C7-C8 4°; C5-C7-C8-C9 88° | 0.003 |
| 4 | C1-C2-C3-N4 -120°; C2-C3-N4-C5 -97°; C3-N4-C5-O6 -4°; N4-C5-C7-C8 -6°; C5-C7-C8-C9 -87° | 0.004 |
| 5 | C1-C2-C3-N4 -112°; C2-C3-N4-C5 86°; C3-N4-C5-O6 6°; N4-C5-C7-C8 8°; C5-C7-C8-C9 88° | 0.035 |

COC(=O)[C@@H](O)c1ccccc1

| conformer | shape | ΔE (eV) |
| --- | --- | --- |
| 1 | C1-O2-C3-O4 -2°; O2-C3-C5-O6 168°; C3-C5-O6-H17 8°; C3-C5-C7-C8 85°; hydrogen bond O6-H···O4 2.04 Å | 0.000 |
| 2 | C1-O2-C3-O4 -2°; O2-C3-C5-O6 173°; C3-C5-O6-H17 3°; C3-C5-C7-C8 87°; hydrogen bond O6-H···O4 2.02 Å | 0.001 |
| 3 | C1-O2-C3-O4 1°; O2-C3-C5-O6 -33°; C3-C5-O6-H17 40°; C3-C5-C7-C8 -124° | 0.098 |

Cc1oc(/C=N/O)c(C#Cc2ccnnc2)c1Cl

| conformer | shape | ΔE (eV) |
| --- | --- | --- |
| 1 | O3-C4-C5-N6 -1°; C5-N6-O7-H23 -180° | 0.000 |
| 2 | O3-C4-C5-N6 0°; C5-N6-O7-H23 180° | 0.002 |
| 3 | O3-C4-C5-N6 -179°; C5-N6-O7-H23 -179° | 0.018 |
| 4 | O3-C4-C5-N6 -180°; C5-N6-O7-H23 -180° | 0.028 |

Cc1oc(/C=N\O)c(C#Cc2ccnnc2)c1Cl

| conformer | shape | ΔE (eV) |
| --- | --- | --- |
| 1 | O3-C4-C5-N6 -1°; C5-N6-O7-H23 -180° | 0.000 |
| 2 | O3-C4-C5-N6 -157°; C5-N6-O7-H23 176° | 0.035 |
| 3 | O3-C4-C5-N6 -157°; C5-N6-O7-H23 176° | 0.045 |
| 4 | O3-C4-C5-N6 0°; C5-N6-O7-H23 0° | 0.128 |